**Interaction energies of NC/C=N/CCl and CC(C)=O, Cl···C (computed, isolated molecules, molecules kept rigid in the shapes that they have in contact, zero with the same shapes far apart, ±0.1 kcal/mol)**

{"distance_angstrom": 3.01, "energy_kcal_per_mol": -4.1}
{"distance_angstrom": 3.21, "energy_kcal_per_mol": -6.0}
{"distance_angstrom": 3.41, "energy_kcal_per_mol": -6.4}
{"distance_angstrom": 3.61, "energy_kcal_per_mol": -6.2}
{"distance_angstrom": 3.81, "energy_kcal_per_mol": -5.6}
{"distance_angstrom": 4.11, "energy_kcal_per_mol": -4.6}
{"distance_angstrom": 4.41, "energy_kcal_per_mol": -3.7}
{"distance_angstrom": 4.91, "energy_kcal_per_mol": -2.5}
{"distance_angstrom": 5.41, "energy_kcal_per_mol": -1.7}
{"distance_angstrom": 6.41, "energy_kcal_per_mol": -0.9}
{"distance_angstrom": 7.41, "energy_kcal_per_mol": -0.5}
{"distance_angstrom": 9.41, "energy_kcal_per_mol": -0.2}